# Isomers of C13H22F2O3 (computed, gas phase, 298.15 K, ±0.8 kcal/mol)

| isomer | enthalpy above the lowest of these (kcal/mol) |
| --- | --- |
| CO[C@@H]1CC[C@@H]2C[C@](CCO)(C(F)F)OCC[C@H]21 | 0.0 |
| OC[C@@H]1CCC[C@]2(OCC(F)F)CCOCC[C@@H]12 | 2.2 |